## Enthalpies of isomers (computed, isolated molecules, 298.15 K)

### C7H8N2OS (±2 kJ/mol)

isomer: enthalpy above the lowest of these (kJ/mol)
CC(=O)Nc1cncc(S)c1: 14
CSc1cnccc1C(N)=O: 12
CC(=O)Nc1ccncc1S: 0

### C9H16O (±1.9 kJ/mol)

C=CCC[C@H](C=C)COC: 212
C=CO[C@H](/C=C/C)C(C)C: 162
CC[C@H]1CCC=C1COC: 126
C=C[C@H]1CCC[C@@H](OC)C1: 115
O[C@H]1CCCC[C@@H]1C1CC1: 92
C[C@H]1CCC[C@@]2(O)CC[C@@H]12: 68
C1CC[C@H]2OCCC[C@@H]2C1: 18
CC[C@H]1CCC(=O)[C@@H](C)C1: 0

### C13H22O (±1 kJ/mol)

C1CC[C@H]2[C@H](C1)CO[C@H]1CCCC[C@@H]21: 31
C1CC[C@H]2[C@@H](C1)CO[C@H]1CCCC[C@H]21: 30
C1CC[C@H]2[C@H](C1)CO[C@@H]1CCCC[C@H]21: 28
C1CC[C@H]2[C@H](C1)CO[C@H]1CCCC[C@H]21: 0

### C11H12ClNO2 (±3 kJ/mol)

O=[N+]([O-])c1ccc([C@H]2CC[C@@H]2CCl)cc1: 81
O=[N+]([O-])[C@H]1CC[C@@H](c2ccc(Cl)cc2)C1: 0

### C5H7NO (±0.7 kJ/mol)

C=CC/N=C\C=O: 24
C=CC/N=C/C=O: 0

### C6H9FO3 (±0.8 kJ/mol)

O=C1OC[C@H](CO)[C@@H]1CF: 6
O=C1OC[C@H](CO)[C@H]1CF: 0

### C8H12F2S (±0.9 kJ/mol)

C=C[C@H](CC)S/C=C\C(F)F: 2
C=C[C@H](CC)S/C=C/C(F)F: 0

### C7H8F3NO4 (±3 kJ/mol)

CC(=O)CCC(=O)O/N=C\OC(F)(F)F: 268
CC(=O)NC(=O)CCC(=O)OC(F)(F)F: 0